## Computed conformers (isolated molecules, atoms numbered as in the SMILES, hydrogens last, machine-learned potential, ±0.1 kcal/mol)

### C[S@](=O)[C@@H]1CC[C@H]1CC(=O)O

conformer	shape	energy above the lowest (kcal/mol)
1	C1-S2-C4-C5 -80°; C6-C7-C8-C9 52°; C7-C8-C9-O10 5°; C8-C9-O11-H23 -179°	0.00
2	C1-S2-C4-C5 -76°; C6-C7-C8-C9 -70°; C7-C8-C9-O10 -2°; C8-C9-O11-H23 180°	0.03
3	C1-S2-C4-C5 168°; C6-C7-C8-C9 61°; C7-C8-C9-O10 -83°; C8-C9-O11-H23 -179°	0.12
4	C1-S2-C4-C5 -79°; C6-C7-C8-C9 -146°; C7-C8-C9-O10 119°; C8-C9-O11-H23 0°; hydrogen bond O11-H···O3 1.75 Å	0.81

### CN(C)/C=C/C=C/c1ccc(C(F)(F)F)cc1

conformer	shape	energy above the lowest (kcal/mol)
1	C1-N2-C4-C5 9°; C4-C5-C6-C7 -179°; C6-C7-C8-C9 -173°; C10-C11-C12-F13 25°	0.00
2	C1-N2-C4-C5 9°; C4-C5-C6-C7 180°; C6-C7-C8-C9 -6°; C10-C11-C12-F13 20°	0.03
3	C1-N2-C4-C5 6°; C4-C5-C6-C7 -29°; C6-C7-C8-C9 -16°; C10-C11-C12-F13 -101°	2.91
4	C1-N2-C4-C5 -154°; C4-C5-C6-C7 -26°; C6-C7-C8-C9 -14°; C10-C11-C12-F13 -178°	3.70
5	C1-N2-C4-C5 -154°; C4-C5-C6-C7 -26°; C6-C7-C8-C9 -15°; C10-C11-C12-F13 -148°	3.72

### CN(C)/C=C/C=C\c1ccc(C(F)(F)F)cc1

conformer	shape	energy above the lowest (kcal/mol)
1	C1-N2-C4-C5 -8°; C4-C5-C6-C7 179°; C6-C7-C8-C9 -39°; C10-C11-C12-F13 20°	0.00
2	C1-N2-C4-C5 7°; C4-C5-C6-C7 -34°; C6-C7-C8-C9 -44°; C10-C11-C12-F13 -82°	3.68
3	C1-N2-C4-C5 -8°; C4-C5-C6-C7 34°; C6-C7-C8-C9 -138°; C10-C11-C12-F13 -157°	3.69
4	C1-N2-C4-C5 152°; C4-C5-C6-C7 36°; C6-C7-C8-C9 -138°; C10-C11-C12-F13 -146°	4.12
5	C1-N2-C4-C5 -9°; C4-C5-C6-C7 -34°; C6-C7-C8-C9 136°; C10-C11-C12-F13 -33°	4.15

### CN(C)/C=C\C=C/c1ccc(C(F)(F)F)cc1

conformer	shape	energy above the lowest (kcal/mol)
1	C1-N2-C4-C5 4°; C4-C5-C6-C7 171°; C6-C7-C8-C9 148°; C10-C11-C12-F13 -165°	0.00
2	C1-N2-C4-C5 25°; C4-C5-C6-C7 -173°; C6-C7-C8-C9 -150°; C10-C11-C12-F13 -25°	0.57
3	C1-N2-C4-C5 -175°; C4-C5-C6-C7 -173°; C6-C7-C8-C9 -151°; C10-C11-C12-F13 35°	0.58
4	C1-N2-C4-C5 7°; C4-C5-C6-C7 -176°; C6-C7-C8-C9 -143°; C10-C11-C12-F13 160°	0.58

### CC(=O)C(C)(C)c1nn[nH]n1

conformer	shape	energy above the lowest (kcal/mol)
1	C1-C2-C4-C5 -85°; C2-C4-C7-N8 59°	0.00
2	C1-C2-C4-C5 -64°; C2-C4-C7-N8 50°	0.71

### C#CCCC(=O)O[C@H](C)CBr

conformer	shape	energy above the lowest (kcal/mol)
1	C2-C3-C4-C5 -180°; C3-C4-C5-O6 1°; C4-C5-O7-C8 -178°; C5-O7-C8-C9 -161°; O7-C8-C10-Br11 59°	0.00
2	C2-C3-C4-C5 -62°; C3-C4-C5-O6 -48°; C4-C5-O7-C8 -177°; C5-O7-C8-C9 -158°; O7-C8-C10-Br11 63°	0.24
3	C2-C3-C4-C5 55°; C3-C4-C5-O6 -132°; C4-C5-O7-C8 -177°; C5-O7-C8-C9 -158°; O7-C8-C10-Br11 -175°	0.40
4	C2-C3-C4-C5 179°; C3-C4-C5-O6 0°; C4-C5-O7-C8 178°; C5-O7-C8-C9 -81°; O7-C8-C10-Br11 65°	0.73
5	C2-C3-C4-C5 -70°; C3-C4-C5-O6 -27°; C4-C5-O7-C8 179°; C5-O7-C8-C9 -85°; O7-C8-C10-Br11 -66°	0.84